# Computed isomers of C11H15NO (gas phase, 298.15 K, from a machine-learned potential, ±2 kJ/mol)

isomer,relative enthalpy (kJ/mol)
OCN1CC[C@@H](c2ccccc2)C1,50
N[C@@H]1CCC[C@H](c2ccccc2)O1,0
NC[C@@H]1C[C@H](c2ccccc2)CO1,44
ON1CC[C@@H](Cc2ccccc2)C1,163
OC[C@@H]1CCN(c2ccccc2)C1,44